## Enthalpies of isomers of C14H21N5OS (computed, gas phase, 298.15 K, from a machine-learned potential, ±1.3 kJ/mol)

isomer	ΔH relative to the lowest isomer listed (kJ/mol)
CC(=O)Nc1ccncc1N(C)[C@H]1NCN[C@H]2CCS[C@@H]12	0.0
CC(=O)Nc1ccncc1N(C)[C@H]1NCN[C@H]2CCS[C@H]12	12.1
CC(=O)Nc1ccncc1N(C)[C@H]1NCN[C@@H]2CCS[C@@H]21	12.1
CC(=O)Nc1ccncc1N(C)[C@H]1NCN[C@@H]2CCS[C@H]21	35.5